Bonds broken and formed (computed, gas phase, 298.15 K, bond dissociation enthalpies in kJ/mol, from a machine-learned potential, ±2 kJ/mol)

COC(=O)CC=NCSC + hydrogen peroxide (OO) → COC(=O)O + CSCN=CCO: ΔH -270.8 kJ/mol
  broken: C-C in COC(=O)CC=NCSC 340.9, O-O in hydrogen peroxide (OO) 209.5
  formed: C-O in COC(=O)O 468.3, C-O in CSCN=CCO 352.9

COC(=O)CC=NC[N+](=O)[O-] + hydrogen peroxide (OO) → COC(=O)CC(O)=NC[N+](=O)[O-] + water (O): ΔH -338.1 kJ/mol
  broken: C-H in COC(=O)CC=NC[N+](=O)[O-] 418.1, O-O in hydrogen peroxide (OO) 209.5
  formed: C-O in COC(=O)CC(O)=NC[N+](=O)[O-] 469.3, H-O in water (O) 496.4